**Conformers, calculated (gas phase, atoms numbered as in the SMILES, hydrogens last, ±0.004 eV)**

C[C@H]1C[C@H](C(F)(F)F)[C@@H](Cc2cnncn2)O1

conformer	shape	energy above the lowest (eV)
1	C3-C4-C5-F6 -55°; C4-C9-C10-C11 57°; C9-C10-C11-C12 82°	0.000
2	C3-C4-C5-F6 -174°; C4-C9-C10-C11 178°; C9-C10-C11-C12 -92°	0.050
3	C3-C4-C5-F6 -174°; C4-C9-C10-C11 178°; C9-C10-C11-C12 -107°	0.053
4	C3-C4-C5-F6 -54°; C4-C9-C10-C11 -65°; C9-C10-C11-C12 -87°	0.062
5	C3-C4-C5-F6 -57°; C4-C9-C10-C11 64°; C9-C10-C11-C12 90°	0.065

C[C@H]1C[C@@H](C(F)(F)F)[C@H](Cc2cnncn2)O1

conformer	shape	energy above the lowest (eV)
1	C3-C4-C5-F6 -65°; C4-C9-C10-C11 -62°; C9-C10-C11-C12 -86°	0.000
2	C3-C4-C5-F6 -65°; C4-C9-C10-C11 -59°; C9-C10-C11-C12 -83°	0.000
3	C3-C4-C5-F6 59°; C4-C9-C10-C11 65°; C9-C10-C11-C12 87°	0.007
4	C3-C4-C5-F6 -63°; C4-C9-C10-C11 179°; C9-C10-C11-C12 99°	0.017

C[C@H]1C[C@@H](C(F)(F)F)[C@@H](Cc2cnncn2)O1

conformer	shape	energy above the lowest (eV)
1	C3-C4-C5-F6 -178°; C4-C9-C10-C11 -178°; C9-C10-C11-C12 -96°	0.000
2	C3-C4-C5-F6 -178°; C4-C9-C10-C11 -69°; C9-C10-C11-C12 172°	0.021
3	C3-C4-C5-F6 50°; C4-C9-C10-C11 168°; C9-C10-C11-C12 71°	0.086
4	C3-C4-C5-F6 57°; C4-C9-C10-C11 -82°; C9-C10-C11-C12 134°	0.102
5	C3-C4-C5-F6 -64°; C4-C9-C10-C11 -83°; C9-C10-C11-C12 132°	0.103

C[C@H]1C[C@H](C(F)(F)F)C[C@H](C(N)=O)O1

conformer	shape	energy above the lowest (eV)
1	C3-C4-C5-F6 -61°; C9-C10-C11-N12 -122°; C10-C11-N12-H25 0°; C1 on C2 axial; C5 on C4 equatorial; C11 on C10 equatorial	0.000
2	C3-C4-C5-F6 -65°; C9-C10-C11-N12 -139°; C10-C11-N12-H25 -5°	0.109
3	C3-C4-C5-F6 63°; C9-C10-C11-N12 -116°; C10-C11-N12-H25 -7°	0.122

C[C@H]1C[C@H](C(F)(F)F)C[C@@H](C(N)=O)O1

conformer	shape	energy above the lowest (eV)
1	C3-C4-C5-F6 -63°; C9-C10-C11-N12 125°; C10-C11-N12-H25 0°; C1 on C2 equatorial; C5 on C4 axial; C11 on C10 equatorial	0.000
2	C3-C4-C5-F6 55°; C9-C10-C11-N12 121°; C10-C11-N12-H25 176°	0.121
3	C3-C4-C5-F6 62°; C9-C10-C11-N12 140°; C10-C11-N12-H25 2°	0.128
4	C3-C4-C5-F6 -58°; C9-C10-C11-N12 128°; C10-C11-N12-H25 -178°	0.155

C[C@H]1C[C@@H](C(F)(F)F)C[C@H](C(N)=O)O1

conformer	shape	energy above the lowest (eV)
1	C3-C4-C5-F6 60°; C9-C10-C11-N12 -161°; C10-C11-N12-H25 -178°; C1 on C2 equatorial; C5 on C4 equatorial; C11 on C10 axial	0.000
2	C3-C4-C5-F6 -62°; C9-C10-C11-N12 -128°; C10-C11-N12-H25 178°	0.195
3	C3-C4-C5-F6 -175°; C9-C10-C11-N12 -119°; C10-C11-N12-H25 -6°	0.201